Bonds broken and formed (computed, gas phase, 298.15 K, bond dissociation enthalpies in kJ/mol, from a machine-learned potential, ±2 kJ/mol):

COC(=O)c1cc(C(C)=O)on1 + methane, C -> methyl acetate, COC(C)=O + CC(=O)c1ccno1; broken C-C in COC(=O)c1cc(C(C)=O)on1 452.3, C-H in methane, C 438.0; formed C-C in methyl acetate, COC(C)=O 395.3, C-H in CC(=O)c1ccno1 491.9; ΔH 890.3 - 887.2 = 3.1 kJ/mol

COC(=O)c1cccnc1[N+](=O)[O-] + hydrogen fluoride, F -> COC(=O)c1c(F)ccnc1[N+](=O)[O-] + hydrogen, [H][H]; broken C-H in COC(=O)c1cccnc1[N+](=O)[O-] 481.5, F-H in hydrogen fluoride, F 570.3; formed C-F in COC(=O)c1c(F)ccnc1[N+](=O)[O-] 523.8, H-H in hydrogen, [H][H] 435.4; ΔH 1051.8 - 959.2 = 92.6 kJ/mol